## Bond dissociation enthalpies (calculated, gas phase, 298.15 K, ±0.02 eV)

### COc1ccc(C=C=CC(C)C)cc1

bond  radicals formed                                    bond dissociation enthalpy (eV)
C-O   methyl radical ([CH3]) + CC(C)C=C=Cc1ccc([O])cc1   2.645
C-C   [CH]=C=Cc1ccc(OC)cc1 + isopropyl radical (C[CH]C)  3.120
C-C   C[CH]C=C=Cc1ccc(OC)cc1 + methyl radical ([CH3])    3.297
C-H   COc1ccc(C=C=[C]C(C)C)cc1 + hydrogen atom ([H])     3.559
C-H   COc1ccc(C=C=C[C](C)C)cc1 + hydrogen atom ([H])     3.656
C-H   COc1ccc([C]=C=CC(C)C)cc1 + hydrogen atom ([H])     3.735
C-C   COc1cc[c]cc1 + [CH]=C=CC(C)C                       4.207
C-H   [CH2]Oc1ccc(C=C=CC(C)C)cc1 + hydrogen atom ([H])   4.227
C-O   methoxy radical (C[O]) + CC(C)C=C=Cc1cc[c]cc1      4.420
C-H   [CH2]C(C)C=C=Cc1ccc(OC)cc1 + hydrogen atom ([H])   4.431
C-H   COc1[c]cc(C=C=CC(C)C)cc1 + hydrogen atom ([H])     4.876
C-H   COc1c[c]c(C=C=CC(C)C)cc1 + hydrogen atom ([H])     4.888

### COc1ccc(C=C=CCc2ccccc2)cc1

bond  radicals formed                                        bond dissociation enthalpy (eV)
C-O   methyl radical ([CH3]) + [O]c1ccc(C=C=CCc2ccccc2)cc1   2.653
C-C   [CH]=C=Cc1ccc(OC)cc1 + benzyl radical ([CH2]c1ccccc1)  2.660
C-H   COc1ccc(C=C=C[CH]c2ccccc2)cc1 + hydrogen atom ([H])    3.469
C-H   COc1ccc(C=C=[C]Cc2ccccc2)cc1 + hydrogen atom ([H])     3.577
C-H   COc1ccc([C]=C=CCc2ccccc2)cc1 + hydrogen atom ([H])     3.741
C-C   [CH2]C=C=Cc1ccc(OC)cc1 + phenyl radical ([c]1ccccc1)   3.930
C-C   COc1cc[c]cc1 + [CH]=C=CCc1ccccc1                       4.215
C-H   [CH2]Oc1ccc(C=C=CCc2ccccc2)cc1 + hydrogen atom ([H])   4.228
C-O   methoxy radical (C[O]) + C(=CCc1ccccc1)=Cc1cc[c]cc1    4.421
C-H   COc1[c]cc(C=C=CCc2ccccc2)cc1 + hydrogen atom ([H])     4.875
C-H   COc1ccc(C=C=CCc2c[c]ccc2)cc1 + hydrogen atom ([H])     4.877
C-H   COc1ccc(C=C=CCc2[c]cccc2)cc1 + hydrogen atom ([H])     4.880
C-H   COc1c[c]c(C=C=CCc2ccccc2)cc1 + hydrogen atom ([H])     4.887
C-H   COc1ccc(C=C=CCc2cc[c]cc2)cc1 + hydrogen atom ([H])     4.894

### COc1ccc(C=C=CN)cc1

bond  radicals formed                               bond dissociation enthalpy (eV)
C-O   methyl radical ([CH3]) + NC=C=Cc1ccc([O])cc1  2.654
C-N   [CH]=C=Cc1ccc(OC)cc1 + amino radical ([NH2])  3.084
C-H   COc1ccc([C]=C=CN)cc1 + hydrogen atom ([H])    3.572
C-H   COc1ccc(C=C=[C]N)cc1 + hydrogen atom ([H])    3.644
N-H   COc1ccc(C=C=C[NH])cc1 + hydrogen atom ([H])   3.819
C-C   COc1cc[c]cc1 + [CH]=C=CN                      3.996
C-H   [CH2]Oc1ccc(C=C=CN)cc1 + hydrogen atom ([H])  4.226
C-O   methoxy radical (C[O]) + NC=C=Cc1cc[c]cc1     4.420
C-H   COc1[c]cc(C=C=CN)cc1 + hydrogen atom ([H])    4.877
C-H   COc1c[c]c(C=C=CN)cc1 + hydrogen atom ([H])    4.886

### COc1ccc(C=C=COc2ccccc2)cc1

bond  radicals formed                                       bond dissociation enthalpy (eV)
C-O   [CH]=C=Cc1ccc(OC)cc1 + phenoxy radical ([O]c1ccccc1)  2.088
C-O   methyl radical ([CH3]) + [O]c1ccc(C=C=COc2ccccc2)cc1  2.679
C-O   COc1ccc(C=C=C[O])cc1 + phenyl radical ([c]1ccccc1)    3.438
C-H   COc1ccc([C]=C=COc2ccccc2)cc1 + hydrogen atom ([H])    3.643
C-H   COc1ccc(C=C=[C]Oc2ccccc2)cc1 + hydrogen atom ([H])    3.868
C-C   COc1cc[c]cc1 + [CH]=C=COc1ccccc1                      4.119
C-H   [CH2]Oc1ccc(C=C=COc2ccccc2)cc1 + hydrogen atom ([H])  4.231
C-O   methoxy radical (C[O]) + C(=COc1ccccc1)=Cc1cc[c]cc1   4.425
C-H   COc1ccc(C=C=COc2c[c]ccc2)cc1 + hydrogen atom ([H])    4.885
C-H   COc1c[c]c(C=C=COc2ccccc2)cc1 + hydrogen atom ([H])    4.900
C-H   COc1[c]cc(C=C=COc2ccccc2)cc1 + hydrogen atom ([H])    4.909
C-H   COc1ccc(C=C=COc2cc[c]cc2)cc1 + hydrogen atom ([H])    4.913
C-H   COc1ccc(C=C=COc2[c]cccc2)cc1 + hydrogen atom ([H])    4.918

### COc1ccc(C=C=CS)cc1

bond  radicals formed                                 bond dissociation enthalpy (eV)
C-S   [CH]=C=Cc1ccc(OC)cc1 + sulfanyl radical ([SH])  2.513
C-O   methyl radical ([CH3]) + [O]c1ccc(C=C=CS)cc1    2.683
S-H   COc1ccc(C=C=C[S])cc1 + hydrogen atom ([H])      3.492
C-H   COc1ccc(C=C=[C]S)cc1 + hydrogen atom ([H])      3.576
C-H   COc1ccc([C]=C=CS)cc1 + hydrogen atom ([H])      3.591
C-C   COc1cc[c]cc1 + [CH]=C=CS                        4.034
C-H   [CH2]Oc1ccc(C=C=CS)cc1 + hydrogen atom ([H])    4.233
C-O   methoxy radical (C[O]) + SC=C=Cc1cc[c]cc1       4.431
C-H   COc1[c]cc(C=C=CS)cc1 + hydrogen atom ([H])      4.880
C-H   COc1c[c]c(C=C=CS)cc1 + hydrogen atom ([H])      4.921

### COc1ccc(C=C=Cc2ccc(N)cc2)cc1

bond  radicals formed                                         bond dissociation enthalpy (eV)
C-O   methyl radical ([CH3]) + Nc1ccc(C=C=Cc2ccc([O])cc2)cc1  2.651
C-H   COc1ccc([C]=C=Cc2ccc(N)cc2)cc1 + hydrogen atom ([H])    3.467
C-H   COc1ccc(C=C=[C]c2ccc(N)cc2)cc1 + hydrogen atom ([H])    3.470
N-H   COc1ccc(C=C=Cc2ccc([NH])cc2)cc1 + hydrogen atom ([H])   3.842
C-C   COc1cc[c]cc1 + [CH]=C=Cc1ccc(N)cc1                      3.900
C-C   [CH]=C=Cc1ccc(OC)cc1 + Nc1cc[c]cc1                      3.922
C-H   [CH2]Oc1ccc(C=C=Cc2ccc(N)cc2)cc1 + hydrogen atom ([H])  4.226
C-O   methoxy radical (C[O]) + Nc1ccc(C=C=Cc2cc[c]cc2)cc1     4.419
C-N   COc1ccc(C=C=Cc2cc[c]cc2)cc1 + amino radical ([NH2])     4.523
C-H   COc1[c]cc(C=C=Cc2ccc(N)cc2)cc1 + hydrogen atom ([H])    4.878
C-H   COc1ccc(C=C=Cc2[c]cc(N)cc2)cc1 + hydrogen atom ([H])    4.890
C-H   COc1c[c]c(C=C=Cc2ccc(N)cc2)cc1 + hydrogen atom ([H])    4.897
C-H   COc1ccc(C=C=Cc2c[c]c(N)cc2)cc1 + hydrogen atom ([H])    4.899

### CP(C)C=C=CC(F)(F)F

bond  radicals formed                               bond dissociation enthalpy (eV)
C-P   C[P]C + [CH]=C=CC(F)(F)F                      2.917
C-P   methyl radical ([CH3]) + C[P]C=C=CC(F)(F)F    3.061
C-C   [CH]=C=CP(C)C + F[C](F)F                      3.735
C-H   CP(C)[C]=C=CC(F)(F)F + hydrogen atom ([H])    3.755
C-H   CP(C)C=C=[C]C(F)(F)F + hydrogen atom ([H])    4.047
C-H   [CH2]P(C)C=C=CC(F)(F)F + hydrogen atom ([H])  4.267
C-F   CP(C)C=C=C[C](F)F + fluorine atom ([F])       5.177

### CS(=O)(=O)C=C=CC(F)F

bond  radicals formed                                 bond dissociation enthalpy (eV)
C-S   C[S](=O)=O + [CH]=C=CC(F)F                      2.501
C-S   methyl radical ([CH3]) + O=[S](=O)C=C=CC(F)F    3.125
C-C   [CH]=C=CS(C)(=O)=O + F[CH]F                     3.593
C-H   CS(=O)(=O)C=C=C[C](F)F + hydrogen atom ([H])    3.981
C-H   CS(=O)(=O)C=C=[C]C(F)F + hydrogen atom ([H])    4.107
C-H   CS(=O)(=O)[C]=C=CC(F)F + hydrogen atom ([H])    4.181
C-H   [CH2]S(=O)(=O)C=C=CC(F)F + hydrogen atom ([H])  4.523
C-F   CS(=O)(=O)C=C=C[CH]F + fluorine atom ([F])      4.566